Conformers of C=C(CO/C=C/c1ccccc1)[N+](=O)[O-], calculated (isolated molecules, atoms numbered as in the SMILES, hydrogens last, from a machine-learned potential, ±0.1 kcal/mol):

| conformer | shape | relative energy (kcal/mol) |
| --- | --- | --- |
| 1 | C1-C2-C3-O4 0°; C2-C3-O4-C5 179°; C3-O4-C5-C6 0°; C5-C6-C7-C8 24°; C1-C2-N13-O14 179° | 0.00 |
| 2 | C1-C2-C3-O4 -1°; C2-C3-O4-C5 -83°; C3-O4-C5-C6 7°; C5-C6-C7-C8 24°; C1-C2-N13-O14 -178° | 0.61 |
| 3 | C1-C2-C3-O4 2°; C2-C3-O4-C5 81°; C3-O4-C5-C6 -166°; C5-C6-C7-C8 20°; C1-C2-N13-O14 178° | 1.29 |
| 4 | C1-C2-C3-O4 -2°; C2-C3-O4-C5 -81°; C3-O4-C5-C6 172°; C5-C6-C7-C8 21°; C1-C2-N13-O14 -179° | 1.38 |